# Geometry and vibrations, computed (isolated molecules, Å, at the energy minimum)

## C=Cc1ccccc1CC[C@H](OCc1ncns1)c1nc[nH]n1, C16H17N5OS

40
C=Cc1ccccc1CC[C@H](OCc1ncns1)c1nc[nH]n1 C16H17N5OS
H 3.25 -1.36 -1.04
C -4.44 -1.22 0.38
H -0.60 -1.56 -0.51
H 2.82 3.07 3.22
C -2.83 2.86 -2.31
H -3.67 3.27 -1.77
H 1.63 0.50 -1.20
H -1.57 1.25 -2.69
C -5.16 -0.20 -0.24
H -0.61 -0.46 -1.87
N 3.24 3.07 1.13
N 2.86 2.32 0.08
C 1.35 0.38 -0.15
C -3.08 -1.33 0.16
N 1.90 1.58 1.99
H 3.75 -0.44 0.39
C 3.08 -1.23 0.03
H -2.29 3.52 -2.98
H -4.95 -1.93 1.02
C -0.90 -0.56 -0.82
C 4.41 -4.27 1.44
C -2.40 -0.43 -0.67
H 3.87 3.84 1.00
S 2.33 -3.18 1.92
C -0.16 0.48 0.01
N 3.37 -4.43 2.21
H 5.22 -4.98 1.47
O 1.73 -0.92 0.30
N 4.48 -3.19 0.60
C -2.44 1.59 -2.15
H -5.06 1.47 -1.58
C 3.38 -2.50 0.76
C 2.66 2.62 2.26
H -2.52 -2.12 0.63
C -4.50 0.70 -1.07
H -0.40 0.36 1.07
H -0.47 1.48 -0.28
H -6.22 -0.11 -0.09
C 2.05 1.44 0.64
C -3.12 0.61 -1.29

Frequencies (harmonic, cm-1): 7, 16, 25, 27, 32, 45, 57, 89, 94, 107, 125, 172, 192, 218, 233, 248, 256, 292, 319, 356, 399, 428, 465, 500, 511, 530, 539, 556, 582, 616, 632, 657, 664, 682, 700, 744, 759, 780, 786, 792, 795, 811, 868, 877, 892, 893, 925, 932, 942, 968, 994, 999, 1001, 1016, 1025, 1041, 1056, 1062, 1083, 1091, 1104, 1131, 1155, 1165, 1176, 1193, 1206, 1213, 1227, 1243, 1249, 1266, 1294, 1304, 1312, 1314, 1329, 1338, 1343, 1358, 1375, 1393, 1409, 1447, 1453, 1481, 1483, 1486, 1497, 1506, 1512, 1523, 1552, 1559, 1616, 1651, 1676, 3007, 3010, 3034, 3049, 3050, 3092, 3110, 3149, 3162, 3171, 3181, 3193, 3206, 3231, 3242, 3270, 3675
Zero-point energy: 8.609 eV
Entropy at 298.15 K (vibrations below 60 cm^-1 counted as 60): 636.2 J/(mol K)
Rotational constants (GHz): 0.309, 0.133, 0.103

## O/N=C/N(C1CCCCC1)[C@H](O)[C@H]1CCCNCC1, C14H27N3O2

46
O/N=C/N(C1CCCCC1)[C@H](O)[C@H]1CCCNCC1 C14H27N3O2
H 0.29 -2.09 1.96
H -3.14 -3.56 1.41
N -1.60 1.93 2.42
C -1.02 -3.55 1.04
H -0.81 -4.32 1.78
C 1.86 0.15 -0.40
H 1.57 -0.40 0.50
H 2.73 1.98 0.38
H -2.32 3.03 3.75
H 0.03 2.34 -2.38
C 0.62 0.86 -0.95
H -3.16 -0.98 0.95
C -0.31 1.31 0.17
H 1.97 2.62 -3.61
H -0.38 -1.28 -0.24
H 3.66 0.52 0.69
C 0.93 2.09 -1.82
H -1.62 -0.06 2.96
H 2.21 -0.59 -1.12
H -0.34 -3.73 0.20
H -1.90 2.36 0.31
H -1.38 -2.05 2.52
C -1.04 -1.09 0.60
H 0.06 0.16 -1.58
H -2.16 -2.72 -1.36
H 4.85 1.48 -0.91
H -3.81 -2.63 -0.78
C 2.11 1.92 -2.78
H -2.64 -4.64 0.12
O -2.17 2.08 3.71
C -1.34 0.68 2.22
O -1.44 1.92 -0.42
C -2.46 -3.66 0.55
H -2.66 -0.40 -0.64
C -2.77 -2.56 -0.46
C -0.75 -2.17 1.63
H 4.21 2.32 -2.94
N -0.68 0.25 1.10
C 3.46 2.25 -2.16
C 3.06 1.03 -0.06
H 2.14 0.92 -3.21
H 0.22 2.05 0.79
H 1.13 2.95 -1.18
N 3.92 1.23 -1.22
C -2.48 -1.18 0.11
H 3.38 3.24 -1.68

Frequencies (harmonic, cm-1): 23, 34, 60, 71, 92, 102, 116, 156, 172, 179, 219, 228, 252, 263, 279, 295, 315, 324, 348, 356, 382, 390, 435, 438, 450, 466, 499, 522, 538, 568, 583, 653, 695, 765, 773, 800, 809, 848, 859, 871, 899, 906, 912, 935, 941, 954, 967, 979, 980, 1021, 1038, 1052, 1060, 1064, 1076, 1086, 1091, 1093, 1113, 1126, 1163, 1173, 1184, 1199, 1216, 1225, 1247, 1251, 1261, 1272, 1285, 1292, 1296, 1306, 1309, 1336, 1339, 1344, 1366, 1372, 1372, 1374, 1378, 1384, 1386, 1389, 1390, 1409, 1415, 1428, 1433, 1451, 1478, 1488, 1489, 1490, 1492, 1493, 1494, 1499, 1500, 1508, 1513, 1514, 1680, 2929, 2946, 3012, 3017, 3017, 3019, 3021, 3024, 3030, 3032, 3036, 3049, 3070, 3074, 3078, 3078, 3079, 3079, 3081, 3089, 3094, 3099, 3108, 3167, 3536, 3754, 3859
Zero-point energy: 11.331 eV
Entropy at 298.15 K (vibrations below 60 cm^-1 counted as 60): 585.1 J/(mol K)
Rotational constants (GHz): 0.470, 0.232, 0.191

## O/N=C/N(C1CCCCC1)[C@H](O)[C@@H]1CCCNCC1, C14H27N3O2

46
O/N=C/N(C1CCCCC1)[C@H](O)[C@@H]1CCCNCC1 C14H27N3O2
H 1.90 -3.40 -1.97
H 1.17 -4.63 0.15
H 0.23 3.00 3.01
N -2.82 0.70 -1.80
C -0.42 1.86 0.56
H 0.69 -0.11 -0.55
H -0.99 0.40 -2.72
H -0.29 -1.35 1.16
H -0.45 -3.46 -1.77
H 1.15 0.61 1.35
C 1.47 -2.53 -1.47
H 2.66 -2.62 0.17
C -2.34 1.17 -0.71
H 2.73 2.69 1.29
H 1.59 1.95 3.37
H 1.23 2.16 -0.79
H 0.32 4.52 0.92
H 1.74 4.48 -0.11
C -0.93 -1.99 0.55
N -1.11 0.82 -0.22
C 1.01 2.39 2.55
H -1.85 -1.52 -1.34
H 2.33 4.08 2.29
H -1.22 2.48 0.99
C -0.30 -0.10 -1.00
H -0.15 3.19 -1.11
C 0.45 2.76 -0.31
O -4.15 1.17 -1.96
O -0.11 0.34 -2.33
H -0.10 -2.14 -2.85
C 1.10 3.87 0.53
H -2.92 1.88 -0.11
H -4.40 0.81 -2.81
C 0.37 1.28 1.72
H -1.08 -4.10 0.12
H -0.29 0.67 2.34
C 0.99 -3.67 0.65
H 1.43 -3.74 1.64
C -0.84 -1.53 -0.93
H -0.83 -3.73 1.80
C -0.53 -3.44 0.79
N 1.67 -2.57 -0.02
C -0.02 -2.46 -1.82
H 1.97 -1.65 -1.85
C 1.89 3.28 1.69
H -1.95 -1.84 0.91

Frequencies (harmonic, cm-1): 32, 33, 52, 75, 77, 94, 130, 155, 170, 178, 209, 232, 259, 262, 294, 307, 313, 331, 341, 364, 370, 372, 404, 438, 460, 491, 501, 543, 564, 586, 617, 646, 707, 764, 790, 798, 818, 854, 864, 877, 891, 904, 910, 922, 936, 939, 963, 972, 976, 1004, 1034, 1039, 1052, 1054, 1067, 1075, 1092, 1109, 1125, 1134, 1167, 1173, 1180, 1196, 1212, 1218, 1249, 1256, 1264, 1272, 1282, 1288, 1292, 1306, 1312, 1326, 1336, 1345, 1359, 1364, 1372, 1375, 1380, 1384, 1386, 1387, 1390, 1400, 1413, 1425, 1433, 1470, 1481, 1483, 1485, 1491, 1492, 1494, 1497, 1499, 1505, 1512, 1518, 1529, 1688, 2951, 2953, 3014, 3016, 3016, 3023, 3029, 3037, 3042, 3053, 3055, 3064, 3067, 3071, 3076, 3077, 3080, 3084, 3088, 3088, 3103, 3109, 3115, 3131, 3541, 3718, 3859
Zero-point energy: 11.339 eV
Entropy at 298.15 K (vibrations below 60 cm^-1 counted as 60): 584.3 J/(mol K)
Rotational constants (GHz): 0.422, 0.291, 0.212